**Conformers, computed (gas phase, atoms numbered as in the SMILES, hydrogens last, ±0.4 kJ/mol)**

O=C(O)c1cc(F)c2cc([N+](=O)[O-])c(/C=N/O)nc2c1

conformer: shape | ΔE (kJ/mol)
1: O1-C2-O3-H21 0°; O1-C2-C4-C5 -1°; C9-C10-N11-O12 90°; C10-C14-C15-N16 -1°; C15-N16-O17-H25 180° | 0.0
2: O1-C2-O3-H21 0°; O1-C2-C4-C5 180°; C9-C10-N11-O12 -58°; C10-C14-C15-N16 -22°; C15-N16-O17-H25 -179° | 0.9
3: O1-C2-O3-H21 0°; O1-C2-C4-C5 -1°; C9-C10-N11-O12 31°; C10-C14-C15-N16 -155°; C15-N16-O17-H25 -179° | 6.1
4: O1-C2-O3-H21 0°; O1-C2-C4-C5 179°; C9-C10-N11-O12 32°; C10-C14-C15-N16 -155°; C15-N16-O17-H25 -179° | 8.3

O=C(O)c1cc(F)c2cc([N+](=O)[O-])c(/C=N\O)nc2c1

1: O1-C2-O3-H21 0°; O1-C2-C4-C5 1°; C9-C10-N11-O12 37°; C10-C14-C15-N16 49°; C15-N16-O17-H25 -178° | 0.0
2: O1-C2-O3-H21 0°; O1-C2-C4-C5 -179°; C9-C10-N11-O12 -140°; C10-C14-C15-N16 49°; C15-N16-O17-H25 -178° | 2.0
3: O1-C2-O3-H21 0°; O1-C2-C4-C5 -179°; C9-C10-N11-O12 40°; C10-C14-C15-N16 178°; C15-N16-O17-H25 -1°; hydrogen bond O17-H···N18 1.73 Å | 4.9

FC(F)[C@@H]1CSCS1

conformer: shape; ΔE (kJ/mol)
1: F1-C2-C4-C5 -60°; 0.0
2: F1-C2-C4-C5 -177°; 4.5
3: F1-C2-C4-C5 53°; 6.7
4: F1-C2-C4-C5 179°; 11.6
5: F1-C2-C4-C5 -172°; 12.9